**Computed conformers of COc1ccc(CC(=O)SCCF)cc1 (isolated molecules, atoms numbered as in the SMILES, hydrogens last, machine-learned potential, ±0.4 kJ/mol)**

{"conformer": "1", "shape": "C1-O2-C3-C4 2°; C5-C6-C7-C8 -73°; C6-C7-C8-O9 85°; C7-C8-S10-C11 174°; C8-S10-C11-C12 -80°", "relative_energy_kj_per_mol": 0.00}
{"conformer": "2", "shape": "C1-O2-C3-C4 -180°; C5-C6-C7-C8 110°; C6-C7-C8-O9 83°; C7-C8-S10-C11 175°; C8-S10-C11-C12 -81°", "relative_energy_kj_per_mol": 0.02}
{"conformer": "3", "shape": "C1-O2-C3-C4 -1°; C5-C6-C7-C8 106°; C6-C7-C8-O9 86°; C7-C8-S10-C11 174°; C8-S10-C11-C12 -80°", "relative_energy_kj_per_mol": 0.71}
{"conformer": "4", "shape": "C1-O2-C3-C4 180°; C5-C6-C7-C8 101°; C6-C7-C8-O9 80°; C7-C8-S10-C11 176°; C8-S10-C11-C12 83°", "relative_energy_kj_per_mol": 1.39}
{"conformer": "5", "shape": "C1-O2-C3-C4 -179°; C5-C6-C7-C8 -106°; C6-C7-C8-O9 -81°; C7-C8-S10-C11 -176°; C8-S10-C11-C12 -82°", "relative_energy_kj_per_mol": 1.41}